## C52 fullerenes with a closed shell (±4 kcal/mol), calculated

cage,pairs of pentagons that share an edge,roundness (shortest over longest axis),energy above the lowest C52 cage with a closed shell (kcal/mol)
C52 no. 28,12,0.58,147.2
C52 no. 25,12,0.58,172.4
C52 no. 263,9,0.80,85.9
C52 no. 258,9,0.71,114.9
C52 no. 418,7,0.81,39.1
C52 no. 363,9,0.70,103.9
C52 no. 340,8,0.79,57.2
C52 no. 424,6,0.86,14.8


## Isomers of C54 with a closed shell (from a machine-learned potential, ±4 kcal/mol)

- C54 no. 361: pairs of pentagons that share an edge 10, roundness (shortest over longest axis) 0.67, energy above the lowest C54 cage with a closed shell 149.2 kcal/mol
- C54 no. 469: pairs of pentagons that share an edge 9, roundness (shortest over longest axis) 0.71, energy above the lowest C54 cage with a closed shell 119.4 kcal/mol
- C54 no. 516: pairs of pentagons that share an edge 8, roundness (shortest over longest axis) 0.73, energy above the lowest C54 cage with a closed shell 106.4 kcal/mol
- C54 no. 287: pairs of pentagons that share an edge 11, roundness (shortest over longest axis) 0.64, energy above the lowest C54 cage with a closed shell 183.4 kcal/mol
- C54 no. 246: pairs of pentagons that share an edge 8, roundness (shortest over longest axis) 0.75, energy above the lowest C54 cage with a closed shell 86.9 kcal/mol
- C54 no. 142: pairs of pentagons that share an edge 11, roundness (shortest over longest axis) 0.64, energy above the lowest C54 cage with a closed shell 141.6 kcal/mol
- C54 no. 475: pairs of pentagons that share an edge 9, roundness (shortest over longest axis) 0.77, energy above the lowest C54 cage with a closed shell 103.7 kcal/mol
- C54 no. 435: pairs of pentagons that share an edge 8, roundness (shortest over longest axis) 0.70, energy above the lowest C54 cage with a closed shell 74.3 kcal/mol